# Computed electron affinities of radicals (gas phase, 298.15 K, ±0.02 eV)

radical: anion; electron affinity (eV)
[CH2]C(=O)Nc1cccnc1: [CH2-]C(=O)Nc1cccnc1; 2.102
CC(=O)[N]c1cccnc1: CC(=O)[N-]c1cccnc1; 2.920
[CH2]C(=O)Nc1cccnc1-c1ccc(Cl)cc1: [CH2-]C(=O)Nc1cccnc1-c1ccc(Cl)cc1; 2.231
CC(=O)[N]c1cccnc1-c1ccc(Cl)cc1: CC(=O)[N-]c1cccnc1-c1ccc(Cl)cc1; 3.105
[CH2]C(=O)Nc1cccnc1C#N: [CH2-]C(=O)Nc1cccnc1C#N; 2.454
CC(=O)[N]c1cccnc1C#N: CC(=O)[N-]c1cccnc1C#N; 3.458
[CH2]C(=O)Nc1cccnc1F: [CH2-]C(=O)Nc1cccnc1F; 2.196
CC(=O)[N]c1cccnc1F: CC(=O)[N-]c1cccnc1F; 3.055
[CH2]C(=O)Nc1cccnc1N: [CH2-]C(=O)Nc1cccnc1N; 2.173
CC(=O)[N]c1cccnc1N: CC(=O)[N-]c1cccnc1N; 2.681
CC(=O)Nc1cccnc1[NH]: CC(=O)Nc1cccnc1[NH-]; 2.297
[CH2]C(=O)Nc1cccnc1N[N+](=O)[O-]: [CH2-]C(=O)Nc1cccnc1N[N+](=O)[O-]; 2.563
CC(=O)[N]c1cccnc1N[N+](=O)[O-]: CC(=O)[N-]c1cccnc1N[N+](=O)[O-]; 3.552